Binding of pairs of molecules (calculated, isolated molecules, best geometry found, against the relaxed molecules far apart, ±0.004 eV):

pair: binding energy (eV) | closest contact
- C#CN1CC1 with toluene, Cc1ccccc1: 0.207 | N···H 2.71 Å

25
C#CN1CC1 and Cc1ccccc1, binding energy 0.207 eV
C -1.90 -2.89 0.54
C -0.78 -2.46 0.42
N 0.46 -1.96 0.21
C 1.52 -2.43 1.11
C 0.99 -1.06 1.26
H -2.88 -3.27 0.65
H 2.47 -2.59 0.62
H 1.24 -3.17 1.85
H 1.54 -0.22 0.88
H 0.33 -0.87 2.09
C -0.83 0.08 -2.32
C -0.41 0.98 -1.20
C 0.81 1.66 -1.23
C 1.21 2.47 -0.17
C 0.39 2.62 0.94
C -0.83 1.95 0.98
C -1.22 1.14 -0.08
H -0.23 0.27 -3.21
H -1.87 0.23 -2.57
H -0.69 -0.96 -2.04
H 1.46 1.55 -2.09
H 2.16 2.99 -0.22
H 0.70 3.25 1.76
H -1.48 2.07 1.84
H -2.17 0.62 -0.03